**Computed reaction enthalpies from bond strengths (gas phase, 298.15 K, bond dissociation enthalpies in kcal/mol, from a machine-learned potential, ±0.6 kcal/mol)**

Clc1ccco1 + ClCl → Cl + Clc1ccoc1Cl
Broken: H-C in Clc1ccco1 121.3, Cl-Cl in ClCl 57.8
Formed: H-Cl in Cl 103.0, C-Cl in Clc1ccoc1Cl 101.4
ΔH = 179.1 - 204.4 = -25.3 kcal/mol

FC(F)(F)Oc1ccc(Cc2ccccc2)o1 + OO → OCc1ccccc1 + Oc1ccc(OC(F)(F)F)o1
Broken: C-C in FC(F)(F)Oc1ccc(Cc2ccccc2)o1 100.5, O-O in OO 50.1
Formed: C-O in OCc1ccccc1 81.3, C-O in Oc1ccc(OC(F)(F)F)o1 118.3
ΔH = 150.6 - 199.6 = -49.0 kcal/mol